Bond lengths and angles of CN(C)c1ccc(N)s1 (computed, gas phase, atoms numbered as in the SMILES, hydrogens last):

bond: length (Å)
- C1-N2: 1.448
- N2-C3: 1.453
- N2-C4: 1.396
- C4:C5: 1.365
- C5:C6: 1.433
- C6:C7: 1.357
- C7-N8: 1.406
- C7:S9: 1.736
- S9:C4: 1.744
- C1-H10: 1.088
- C1-H11: 1.099
- C1-H12: 1.087
- C3-H13: 1.097
- C3-H14: 1.088
- C3-H15: 1.088
- C5-H16: 1.078
- C6-H17: 1.080
- N8-H18: 1.010
- N8-H19: 1.009

angle: value (degrees)
- C1-N2-C3: 112.8
- C1-N2-C4: 113.4
- C3-N2-C4: 115.3
- N2-C4-C5: 129.2
- N2-C4-S9: 119.8
- C5-C4-S9: 110.8
- C4-C5-C6: 112.9
- C5-C6-C7: 113.1
- C6-C7-N8: 130.1
- C6-C7-S9: 111.3
- N8-C7-S9: 118.5
- C7-S9-C4: 91.8